Computed geometry (gas phase, Å, at the energy minimum)

49
C16H27N3O2S
H -2.0546 -0.9269 -1.3206
H -2.8734 -4.5284 1.5750
N 0.1138 -4.2776 -0.9781
H -3.3965 -1.3018 3.6521
C 1.8638 2.3760 -2.5521
H -1.3604 -1.0211 2.2106
H 1.9723 0.1784 -0.1418
H -0.2354 -3.0041 1.3569
H -3.0102 -2.5570 0.1984
C -2.4282 -3.1919 3.2105
H 2.4801 1.6625 -3.1038
H -4.1611 -2.2013 2.3418
H 1.2200 2.6898 0.8092
H 2.2981 3.7898 -4.0810
H 0.8263 2.1708 -2.8101
H 3.9287 5.1037 -3.0794
H 0.7498 3.7351 -0.5129
H 0.3090 -1.3507 -0.3062
H 3.5940 3.5212 0.6100
C 0.0828 0.6299 -0.6946
C -0.9000 -4.2764 -0.2033
C -3.1974 -1.9292 2.7819
C 1.5863 3.1753 -0.0985
H -1.6333 -5.0305 -0.4705
C -2.3232 -1.2611 1.7499
O -0.6951 1.4970 -1.0550
C 2.2058 3.7976 -2.9930
H -2.3276 0.8727 0.9526
N 1.4521 0.7661 -0.7705
C 2.7217 4.1078 0.3118
C -1.1799 -3.3659 0.9475
H 4.2409 3.6114 -2.2161
H 1.7351 -3.4091 -1.2723
C 2.0496 2.0702 -1.0631
H 2.4227 4.7015 1.1761
S 3.2290 5.3538 -0.8918
H -3.6613 -0.1664 0.3885
C -1.7262 -0.9260 -0.2808
C -2.0485 -2.1793 0.5637
C -2.6251 -0.1462 0.7257
H 3.1172 1.9205 -0.8811
H -1.4007 -4.9259 2.4406
H -1.5397 -2.8760 3.7643
C -1.9851 -4.0932 2.0450
H 1.3832 4.4732 -2.7583
H -3.0285 -3.7879 3.8994
N -0.3250 -0.5750 -0.1660
C 3.4865 4.3807 -2.3942
O 1.0475 -3.2763 -0.6160
SMILES: O=C(N[C@H]1CCCSCC1)N[C@@H]1C[C@H]2CCC[C@@H](/C=N\O)[C@@H]21